Conformers (calculated, isolated molecules, atoms numbered as in the SMILES, hydrogens last, ±0.4 kJ/mol):

O=S(=O)(N[C@@H]1Cc2conc2C1)[C@@H]1CCC[C@@H]2NCNC[C@H]2OC1:

conformer,shape,relative energy (kJ/mol)
1,O1-S2-N4-C5 165°; S2-N4-C5-C6 -117°; O1-S2-C13-C14 -176°; C16 on C17 equatorial; O23 on C22 equatorial,0.0
2,O1-S2-N4-C5 178°; S2-N4-C5-C6 -65°; O1-S2-C13-C14 -166°; C16 on C17 equatorial; O23 on C22 equatorial,5.3
3,O1-S2-N4-C5 129°; S2-N4-C5-C6 -77°; O1-S2-C13-C14 -57°; C16 on C17 equatorial; O23 on C22 equatorial,9.0
4,O1-S2-N4-C5 -6°; S2-N4-C5-C6 -160°; O1-S2-C13-C14 53°; C16 on C17 equatorial; O23 on C22 equatorial,10.9
5,O1-S2-N4-C5 75°; S2-N4-C5-C6 -71°; O1-S2-C13-C14 176°; C16 on C17 equatorial; O23 on C22 equatorial; hydrogen bond N4-H···O23 2.19 Å,14.6

O=S(=O)(N[C@@H]1Cc2conc2C1)[C@@H]1CCC[C@H]2NCNC[C@@H]2OC1:

conformer,shape,relative energy (kJ/mol)
1,O1-S2-N4-C5 13°; S2-N4-C5-C6 -166°; O1-S2-C13-C14 -176°; C16 on C17 equatorial; O23 on C22 equatorial,0.0
2,O1-S2-N4-C5 -12°; S2-N4-C5-C6 -163°; O1-S2-C13-C14 -50°; C16 on C17 equatorial; O23 on C22 equatorial,3.3
3,O1-S2-N4-C5 -131°; S2-N4-C5-C6 -165°; O1-S2-C13-C14 -175°; C16 on C17 equatorial; O23 on C22 equatorial,8.2
4,O1-S2-N4-C5 -2°; S2-N4-C5-C6 -78°; O1-S2-C13-C14 -39°; C16 on C17 equatorial; O23 on C22 equatorial,8.2
5,O1-S2-N4-C5 43°; S2-N4-C5-C6 -144°; O1-S2-C13-C14 -176°; C16 on C17 equatorial; O23 on C22 equatorial,9.5

O=S(=O)(N[C@@H]1Cc2conc2C1)[C@@H]1CCC[C@H]2NCNC[C@H]2OC1:

conformer,shape,relative energy (kJ/mol)
1,O1-S2-N4-C5 -140°; S2-N4-C5-C6 -159°; O1-S2-C13-C14 -169°; C16 on C17 equatorial; O23 on C22 axial,0.0
2,O1-S2-N4-C5 6°; S2-N4-C5-C6 -83°; O1-S2-C13-C14 -50°; C16 on C17 equatorial; O23 on C22 axial,0.2
3,O1-S2-N4-C5 147°; S2-N4-C5-C6 -79°; O1-S2-C13-C14 50°; C16 on C17 axial; O23 on C22 equatorial,1.7
4,O1-S2-N4-C5 -19°; S2-N4-C5-C6 -152°; O1-S2-C13-C14 175°; C16 on C17 equatorial; O23 on C22 axial,2.6
5,O1-S2-N4-C5 -5°; S2-N4-C5-C6 -164°; O1-S2-C13-C14 -177°; C16 on C17 axial; O23 on C22 equatorial,6.6

O=S(=O)(N[C@@H]1Cc2conc2C1)[C@H]1CCC[C@@H]2NCNC[C@H]2OC1:

conformer,shape,relative energy (kJ/mol)
1,O1-S2-N4-C5 45°; S2-N4-C5-C6 -89°; O1-S2-C13-C14 44°; C16 on C17 equatorial; O23 on C22 equatorial; hydrogen bond N4-H···O23 2.03 Å,0.0
2,O1-S2-N4-C5 133°; S2-N4-C5-C6 -176°; O1-S2-C13-C14 -51°; C16 on C17 equatorial; O23 on C22 equatorial,13.6
3,O1-S2-N4-C5 128°; S2-N4-C5-C6 -166°; O1-S2-C13-C14 39°; C16 on C17 equatorial; O23 on C22 equatorial,15.1
4,O1-S2-N4-C5 142°; S2-N4-C5-C6 -79°; O1-S2-C13-C14 -73°; C16 on C17 equatorial; O23 on C22 equatorial,17.0
5,O1-S2-N4-C5 -68°; S2-N4-C5-C6 -79°; O1-S2-C13-C14 -177°; C16 on C17 equatorial; O23 on C22 equatorial; hydrogen bond N4-H···O23 2.11 Å,18.1

O=S(=O)(N[C@@H]1Cc2occc2[C@@H]2CC[C@H]12)c1cocn1:

conformer,shape,relative energy (kJ/mol)
1,O1-S2-N4-C5 -177°; S2-N4-C5-C6 -98°; O1-S2-C16-C17 -119°,0.0
2,O1-S2-N4-C5 175°; S2-N4-C5-C6 -141°; O1-S2-C16-C17 120°,0.1
3,O1-S2-N4-C5 -49°; S2-N4-C5-C6 -130°; O1-S2-C16-C17 -12°,0.2
4,O1-S2-N4-C5 41°; S2-N4-C5-C6 -116°; O1-S2-C16-C17 122°,1.9

O=S(=O)(N[C@@H]1Cc2occc2[C@H]2CC[C@@H]21)c1cocn1:

conformer,shape,relative energy (kJ/mol)
1,O1-S2-N4-C5 178°; S2-N4-C5-C6 -107°; O1-S2-C16-C17 125°,0.0
2,O1-S2-N4-C5 178°; S2-N4-C5-C6 -128°; O1-S2-C16-C17 118°,0.7
3,O1-S2-N4-C5 41°; S2-N4-C5-C6 -96°; O1-S2-C16-C17 126°,4.7